Computed isomers of C10H11NS (gas phase, 298.15 K, from a machine-learned potential, ±0.9 kJ/mol)

| isomer | enthalpy above the lowest of these (kJ/mol) |
| --- | --- |
| S/C(=C\c1ccncc1)C1CC1 | 0 |
| S/C(=C/c1ccncc1)C1CC1 | 2 |